Conformers, calculated (isolated molecules, atoms numbered as in the SMILES, hydrogens last, machine-learned potential, ±0.1 kcal/mol)

**OCc1cc(CO)[nH]n1**

conformer: shape, relative energy (kcal/mol)
1: H10-O1-C2-C3 9°; O1-C2-C3-C4 173°; C4-C5-C6-O7 -142°; C5-C6-O7-H16 65°; hydrogen bond O1-H···N9 2.08 Å, 0.00
2: H10-O1-C2-C3 58°; O1-C2-C3-C4 70°; C4-C5-C6-O7 -141°; C5-C6-O7-H16 64°, 0.24
3: H10-O1-C2-C3 1°; O1-C2-C3-C4 179°; C4-C5-C6-O7 -166°; C5-C6-O7-H16 -172°; hydrogen bond O1-H···N9 2.06 Å, 0.47
4: H10-O1-C2-C3 -6°; O1-C2-C3-C4 -175°; C4-C5-C6-O7 -178°; C5-C6-O7-H16 -176°; hydrogen bond O1-H···N9 2.06 Å, 0.52
5: H10-O1-C2-C3 174°; O1-C2-C3-C4 -41°; C4-C5-C6-O7 138°; C5-C6-O7-H16 -63°, 1.44

**CC(C)[C@]1(OCCO)[C@H](O)[C@H](S(C)(=O)=O)[C@H]1OC(F)(F)F**

1: C1-C2-C4-O5 49°; C2-C4-O5-C6 55°; C4-O5-C6-C7 166°; O5-C6-C7-O8 61°; C6-C7-O8-H33 -51°; hydrogen bond O10-H···O15 2.10 Å, 0.00
2: C1-C2-C4-O5 64°; C2-C4-O5-C6 51°; C4-O5-C6-C7 156°; O5-C6-C7-O8 176°; C6-C7-O8-H33 -71°; hydrogen bond O10-H···O15 1.91 Å, 2.17
3: C1-C2-C4-O5 -43°; C2-C4-O5-C6 -61°; C4-O5-C6-C7 -169°; O5-C6-C7-O8 61°; C6-C7-O8-H33 -61°; hydrogen bond O10-H···O15 1.97 Å, 2.66
4: C1-C2-C4-O5 63°; C2-C4-O5-C6 -86°; C4-O5-C6-C7 -125°; O5-C6-C7-O8 71°; C6-C7-O8-H33 -171°; hydrogen bond O10-H···O15 2.07 Å, 3.28
5: C1-C2-C4-O5 -45°; C2-C4-O5-C6 -64°; C4-O5-C6-C7 -152°; O5-C6-C7-O8 -173°; C6-C7-O8-H33 -73°; hydrogen bond O10-H···O15 1.94 Å, 4.54

**CC(C)[C@]1(OCCO)[C@@H](O)[C@H](S(C)(=O)=O)[C@H]1OC(F)(F)F**

1: C1-C2-C4-O5 60°; C2-C4-O5-C6 53°; C4-O5-C6-C7 167°; O5-C6-C7-O8 -68°; C6-C7-O8-H33 180°; hydrogen bond O10-H···O5 2.05 Å, 0.00
2: C1-C2-C4-O5 56°; C2-C4-O5-C6 52°; C4-O5-C6-C7 -169°; O5-C6-C7-O8 66°; C6-C7-O8-H33 -56°; hydrogen bond O10-H···O5 2.06 Å, 0.34
3: C1-C2-C4-O5 67°; C2-C4-O5-C6 30°; C4-O5-C6-C7 79°; O5-C6-C7-O8 -78°; C6-C7-O8-H33 89°; hydrogen bond O8-H···O17 2.10 Å; hydrogen bond O10-H···O5 2.05 Å, 1.32
4: C1-C2-C4-O5 -171°; C2-C4-O5-C6 -54°; C4-O5-C6-C7 170°; O5-C6-C7-O8 -61°; C6-C7-O8-H33 55°, 1.59
5: C1-C2-C4-O5 66°; C2-C4-O5-C6 34°; C4-O5-C6-C7 73°; O5-C6-C7-O8 175°; C6-C7-O8-H33 180°; hydrogen bond O10-H···O5 2.05 Å, 2.03

**CC(C)[C@]1(OCCO)[C@@H](O)[C@@H](S(C)(=O)=O)[C@@H]1OC(F)(F)F**

1: C1-C2-C4-O5 173°; C2-C4-O5-C6 -57°; C4-O5-C6-C7 -143°; O5-C6-C7-O8 62°; C6-C7-O8-H33 -82°; hydrogen bond O8-H···O14 1.88 Å; hydrogen bond O10-H···O8 1.84 Å, 0.00
2: C1-C2-C4-O5 -63°; C2-C4-O5-C6 96°; C4-O5-C6-C7 -158°; O5-C6-C7-O8 -178°; C6-C7-O8-H33 71°; hydrogen bond O10-H···O5 2.07 Å, 4.37
3: C1-C2-C4-O5 -59°; C2-C4-O5-C6 156°; C4-O5-C6-C7 170°; O5-C6-C7-O8 59°; C6-C7-O8-H33 -55°; hydrogen bond O10-H···O14 2.18 Å, 5.28
4: C1-C2-C4-O5 -68°; C2-C4-O5-C6 76°; C4-O5-C6-C7 138°; O5-C6-C7-O8 177°; C6-C7-O8-H33 -74°; hydrogen bond O10-H···O5 2.12 Å, 5.29
5: C1-C2-C4-O5 74°; C2-C4-O5-C6 -75°; C4-O5-C6-C7 126°; O5-C6-C7-O8 56°; C6-C7-O8-H33 -48°; hydrogen bond O10-H···O14 1.89 Å, 6.00